**Bonds broken and formed, computed (gas phase, 298.15 K, bond dissociation enthalpies in kJ/mol, machine-learned potential, ±2 kJ/mol)**

Oc1ccc(Cl)cn1 + F (hydrogen fluoride) → Oc1ncc(Cl)cc1F + [H][H] (hydrogen)
Broken: C-H in Oc1ccc(Cl)cn1 480.6, F-H in F (hydrogen fluoride) 570.3
Formed: C-F in Oc1ncc(Cl)cc1F 517.6, H-H in [H][H] (hydrogen) 435.4
ΔH = 1050.9 - 953.0 = 97.9 kJ/mol

Oc1ccc(Cl)nc1 + O (water) → Oc1cnc(Cl)c(O)c1 + [H][H] (hydrogen)
Broken: C-H in Oc1ccc(Cl)nc1 478.1, O-H in O (water) 496.4
Formed: C-O in Oc1cnc(Cl)c(O)c1 480.4, H-H in [H][H] (hydrogen) 435.4
ΔH = 974.5 - 915.8 = 58.7 kJ/mol

Sc1ccc(-c2ccccc2)cn1 + Cl (hydrogen chloride) → Clc1ccccc1 (chlorobenzene) + Sc1ccccn1 (2-mercaptopyridine)
Broken: C-C in Sc1ccc(-c2ccccc2)cn1 499.2, Cl-H in Cl (hydrogen chloride) 431.1
Formed: C-Cl in Clc1ccccc1 (chlorobenzene) 405.4, C-H in Sc1ccccn1 (2-mercaptopyridine) 477.5
ΔH = 930.3 - 882.9 = 47.4 kJ/mol